# Heats of reaction, computed (gas phase, 298.15 K, ±0.8 kcal/mol)

reaction	type	heat of reaction (kcal/mol)	ΔG (kcal/mol)
C=CC=C(C=O)c1cccs1 + chlorine, ClCl → C=CC=C(C=O)c1ccc(Cl)s1 + hydrogen chloride, Cl	chlorination of the aromatic ring	-26.7	-25.9
C=CC=C(C=O)c1cccs1 + nitric acid, O[N+](=O)[O-] → C=CC=C(C=O)c1cc([N+](=O)[O-])cs1 + water, O	nitration of the aromatic ring with nitric acid	-30.9	-29.0
C=CC=C(C=O)c1cccs1 + 1,3-butadiene, C=CC=C → C=CC1CC=CCC1(C=O)c1cccs1	Diels-Alder reaction with 1,3-butadiene	-31.5	-16.3
C=CC=C(C=O)c1cccs1 + hydrogen, [H][H] → CCC=C(C=O)c1cccs1	hydrogenation of the C=C bond	-27.7	-18.9
C=CC=C(C=O)c1ccncc1 + hydrogen cyanide, C#N → C=CC=C(c1ccncc1)C(O)C#N	addition of hydrogen cyanide to the carbonyl group	-7.4	3.1
C=CC=C(C=O)c1ccncc1 + methane, C → ethylene, C=C + CC=C(C=O)c1ccncc1	exchange of groups with methane	8.6	7.4
C=CC=C(C=O)c1ccncc1 + hydrogen chloride, Cl → C=CCC(Cl)(C=O)c1ccncc1	addition of hydrogen chloride to the C=C bond	-4.2	6.2
C=CC=C(C=O)c1ccncc1 + 1,3-butadiene, C=CC=C → C=CC1CC=CCC1(C=O)c1ccncc1	Diels-Alder reaction with 1,3-butadiene	-30.4	-15.2
C=CC=C(CC#N)C(=O)C(C)=O + methylamine, CN → C=CC=C(CC#N)C(=O)C(C)=NC + water, O	imine formation with methylamine	-3.3	-2.1
C=CC=C(CC#N)C(=O)C(C)=O + 1,3-butadiene, C=CC=C → CC(=O)C(=O)C(=CC1CC=CCC1)CC#N	Diels-Alder reaction with 1,3-butadiene	-37.1	-22.4
C=CC=C(CC#N)C(=O)C(C)=O + hydrogen cyanide, C#N → C=CC=C(CC#N)C(=O)C(C)(O)C#N	addition of hydrogen cyanide to the carbonyl group	-9.4	3.0
C=CC=C(CC#N)C(=O)C(C)=O + bromine, BrBr → C=CC(Br)C(Br)(CC#N)C(=O)C(C)=O	addition of bromine to the C=C bond	-17.0	-4.8
C=CC=C(CC(C)=O)C(=O)c1ccncc1 + methanol, CO → C=CC=C(CC(C)(O)OC)C(=O)c1ccncc1	addition of methanol to the carbonyl group	-9.8	4.6
C=CC=C(CC(C)=O)C(=O)c1ccncc1 + hydroxylamine, NO → C=CC=C(CC(C)=NO)C(=O)c1ccncc1 + water, O	oxime formation	-10.3	-7.8
C=CC=C(CC(C)=O)C(=O)c1ccncc1 + water, O → C=CCC(O)(CC(C)=O)C(=O)c1ccncc1	addition of water to the C=C bond	-7.7	4.8
C=CC=C(CC(C)=O)C(=O)c1ccncc1 + hydrogen, [H][H] → CCC=C(CC(C)=O)C(=O)c1ccncc1	hydrogenation of the C=C bond	-26.3	-17.9